**Bond lengths and angles of C[S@](=O)[C@](N)(C#N)CC(F)F, computed (gas phase, atoms numbered as in the SMILES, hydrogens last)**

bond: length (Å)
C1-S2: 1.791
S2=O3: 1.482
S2-C4: 1.877
C4-N5: 1.442
C4-C6: 1.466
C6#N7: 1.157
C4-C8: 1.538
C8-C9: 1.508
C9-F10: 1.354
C9-F11: 1.365
C1-H12: 1.088
C1-H13: 1.087
C1-H14: 1.086
N5-H15: 1.011
N5-H16: 1.018
C8-H17: 1.091
C8-H18: 1.090
C9-H19: 1.089

angle: value (degrees)
C1-S2-O3: 106.8
C1-S2-C4: 97.8
O3-S2-C4: 102.8
S2-C4-N5: 105.6
S2-C4-C6: 107.5
S2-C4-C8: 104.4
N5-C4-C6: 111.4
N5-C4-C8: 116.9
C6-C4-C8: 110.2
C4-C6-N7: 177.0
C4-C8-C9: 113.6
C8-C9-F10: 109.1
C8-C9-F11: 110.6
F10-C9-F11: 107.0